Geometry and vibrations, calculated (isolated molecules, Å, at the energy minimum):

**N[C@@]1(C(=O)Oc2cnc[nH]2)C[C@@H]2CNC[C@H]21, C10H14N4O2**

30
C10H14N4O2
H 0.0911 -0.6893 3.3466
C -0.2235 -1.0438 -0.4831
H -1.2360 3.8472 0.5041
C -0.1763 -1.8092 1.5060
C 0.3826 -1.6407 2.8990
H -0.3989 2.1397 -3.2193
H 2.9298 -0.7126 1.0137
O -0.6551 1.2810 -0.6196
N -0.6186 2.8178 -2.5117
C 2.1162 -1.4235 1.1421
N -0.0115 -2.2465 -1.2516
C 0.7585 -0.9163 0.7237
H -1.7314 -0.3226 0.9596
C -1.0547 3.6922 -0.5437
C -0.3463 0.1907 -1.3535
N 1.8580 -1.6320 2.6107
C -1.3258 -1.2708 0.6161
H -0.8198 -2.4293 -1.8331
N -1.0806 4.7168 -1.4629
H 0.1525 -2.4408 3.5999
H 0.0115 -2.8337 1.1812
H -2.1244 -1.9577 0.3445
C -0.8173 4.1618 -2.6197
H 0.6325 0.1008 1.1023
H 2.3649 -2.3569 0.6327
H -0.7559 4.6723 -3.5642
C -0.7703 2.5235 -1.1849
O -0.1754 0.2075 -2.5478
H 0.7656 -2.1144 -1.8870
H 2.2588 -2.5113 2.9001

Vibrational wavenumbers, cm⁻¹: 19, 42, 49, 80, 133, 156, 183, 196, 236, 244, 318, 331, 376, 382, 413, 446, 469, 565, 588, 610, 656, 694, 702, 706, 736, 790, 813, 825, 843, 858, 892, 899, 924, 930, 944, 989, 999, 1017, 1032, 1056, 1091, 1096, 1125, 1134, 1141, 1161, 1192, 1212, 1236, 1253, 1263, 1269, 1286, 1296, 1304, 1314, 1334, 1348, 1384, 1416, 1424, 1440, 1460, 1485, 1520, 1522, 1527, 1618, 1669, 1772, 3036, 3041, 3050, 3069, 3080, 3101, 3107, 3151, 3267, 3275, 3500, 3567, 3578, 3658
Zero-point energy: 6.752 eV
Entropy at 298.15 K (vibrations below 60 cm^-1 counted as 60): 495.9 J/(mol K)
Rotational constants (GHz): 1.149, 0.287, 0.259

**N[C@@]1(C(=O)Oc2cnc[nH]2)C[C@H]2CNC[C@@H]21, C10H14N4O2**

30
C10H14N4O2
C -1.8971 2.3848 1.6372
C -1.5061 0.6393 0.1504
C 1.8407 -3.4661 -0.7999
N -2.2495 1.0725 2.2790
N -0.9399 0.2026 -2.3815
H -2.4826 0.8751 -0.2893
H -1.5216 3.0752 2.3900
H -1.3404 2.6561 -1.4449
H 3.2790 -0.7568 -0.0298
N 3.0950 -3.9154 -0.4530
H 4.7972 -2.8272 0.2123
H -1.8598 1.0309 3.2083
H -1.0100 -0.8063 -2.3969
C -0.5296 0.6729 -1.0808
C -0.5204 2.2192 -0.8754
H -2.7872 2.8199 1.1796
H -0.8108 -0.4936 1.8582
H -1.8484 0.5825 -2.6117
C -1.7400 -0.0787 1.4581
O 1.7765 0.6229 -0.3221
N 3.0273 -1.7109 -0.2183
H -2.4916 -0.8644 1.4228
H 0.0451 1.7111 1.1198
O 0.7260 -1.2920 -0.9026
C 0.8008 0.0480 -0.7308
C 1.7955 -2.1114 -0.6566
C 3.7727 -2.8470 -0.1144
C -0.8887 1.9442 0.6020
H 1.0581 -4.1257 -1.1265
H 0.4098 2.7384 -1.0833

Vibrational wavenumbers, cm⁻¹: 21, 35, 62, 100, 112, 158, 184, 238, 253, 282, 292, 324, 345, 374, 406, 481, 506, 564, 588, 628, 634, 656, 695, 709, 732, 780, 813, 824, 830, 858, 877, 897, 919, 926, 956, 981, 1003, 1027, 1034, 1059, 1090, 1096, 1123, 1132, 1135, 1160, 1177, 1206, 1211, 1240, 1259, 1263, 1280, 1289, 1300, 1304, 1347, 1366, 1385, 1420, 1430, 1440, 1461, 1481, 1521, 1523, 1528, 1618, 1652, 1790, 3002, 3022, 3038, 3050, 3073, 3100, 3105, 3155, 3267, 3276, 3508, 3569, 3599, 3657
Zero-point energy: 6.745 eV
Entropy at 298.15 K (vibrations below 60 cm^-1 counted as 60): 492.7 J/(mol K)
Rotational constants (GHz): 1.136, 0.300, 0.284

**N[C@@]1(C(=O)Oc2cnc[nH]2)C[C@H]2CNC[C@H]21, C10H14N4O2**

30
C10H14N4O2
H 2.8434 -0.4492 2.9888
N 0.1403 -2.2426 3.0903
H -1.6652 2.8988 -0.9507
C 0.8585 -0.2009 -1.5489
H 0.6502 3.2529 -2.1227
C -0.4908 -0.4398 -0.8328
H 1.1276 1.9811 -3.2695
O 0.7313 -0.9392 1.1188
C 0.9466 -1.3840 2.3954
H -1.6803 -0.4695 -2.4580
H 0.3158 -3.0550 5.0581
H 0.7667 -0.4077 -2.6138
O -1.3237 -1.8594 0.9203
C 0.8145 1.3041 -1.2122
H -0.7323 -2.6010 2.7442
H -2.5312 1.4214 -1.4167
C 0.7427 -2.4241 4.2989
H -0.6284 1.3619 0.5461
N -0.8999 1.8872 -2.6795
C 2.0044 -1.0857 3.2020
H -2.3407 -1.2315 -1.1425
H 1.7015 -0.7499 -1.1396
C -0.5628 1.1142 -0.5111
N -1.4882 -1.0600 -1.6588
C -1.5477 1.8893 -1.3658
H -1.3196 2.5539 -3.3125
C 0.5059 2.2010 -2.4021
C -0.4299 -1.1873 0.4702
H 1.6307 1.6694 -0.5962
N 1.8605 -1.7486 4.4004

Vibrational wavenumbers, cm⁻¹: 28, 41, 54, 70, 143, 166, 202, 254, 304, 323, 330, 371, 382, 395, 428, 478, 528, 592, 628, 641, 658, 694, 716, 733, 770, 812, 818, 824, 861, 872, 881, 887, 922, 924, 967, 981, 998, 1008, 1030, 1047, 1056, 1076, 1096, 1132, 1134, 1143, 1187, 1193, 1216, 1259, 1263, 1264, 1269, 1280, 1287, 1305, 1325, 1339, 1383, 1391, 1406, 1443, 1460, 1474, 1506, 1520, 1521, 1620, 1636, 1784, 2975, 2977, 3078, 3080, 3087, 3102, 3123, 3147, 3266, 3275, 3501, 3546, 3600, 3653
Zero-point energy: 6.766 eV
Entropy at 298.15 K (vibrations below 60 cm^-1 counted as 60): 484.9 J/(mol K)
Rotational constants (GHz): 1.400, 0.291, 0.264

**COC(=O)c1ncccc1OC(C)=O, C9H9NO4**

23
C9H9NO4
C -1.1917 0.5771 0.2188
H -4.3639 0.6586 0.5870
H -3.2020 1.8280 1.2773
C 1.8520 -0.3889 -1.8199
H 1.8270 -0.7778 -3.9350
O -0.7876 1.0048 1.2750
H -0.6252 -0.3712 -4.1085
H 2.9094 -0.5537 -1.6727
C 1.2515 -0.5109 -3.0610
H 1.8614 -1.0169 3.5235
H -3.2067 0.1515 1.8504
H 2.9089 0.1473 2.6569
C 1.3298 -0.7039 1.4988
O 1.7004 0.1337 0.4768
O -2.4791 0.4241 -0.0727
C -3.3665 0.7935 0.9881
N -0.8769 0.0429 -2.1174
C -0.1171 -0.2861 -3.1575
H 1.2721 0.6121 3.1220
C -0.3031 0.1683 -0.9181
C 1.8947 -0.2182 2.7912
C 1.0668 -0.0435 -0.7323
O 0.6459 -1.6706 1.3293

Vibrational wavenumbers, cm⁻¹: 9, 85, 89, 92, 118, 122, 164, 166, 190, 289, 306, 319, 359, 419, 453, 506, 537, 566, 589, 650, 704, 719, 798, 826, 838, 871, 925, 961, 1001, 1010, 1030, 1068, 1079, 1122, 1156, 1185, 1219, 1230, 1248, 1270, 1305, 1349, 1405, 1469, 1482, 1484, 1488, 1491, 1497, 1507, 1618, 1637, 1770, 1832, 3066, 3066, 3147, 3148, 3182, 3183, 3184, 3205, 3218
Zero-point energy: 4.712 eV
Entropy at 298.15 K (vibrations below 60 cm^-1 counted as 60): 477.6 J/(mol K)
Rotational constants (GHz): 0.814, 0.754, 0.430

**C[Si](C)(C)[C@@H]1CCCCC[C@@]2(Cl)CCCC[C@H]12, C15H29ClSi**

46
C15H29ClSi
C 3.0511 -1.1748 0.2652
H -0.3519 -2.2594 2.4644
H 0.9644 3.6867 0.6416
C -0.4352 -0.5603 0.3459
C -0.2687 -2.7621 1.4945
H 2.9565 0.9723 -0.0452
C -1.7807 -0.9683 -0.2548
H 0.0964 -0.0539 -2.3117
H -2.1457 -3.7758 1.7486
H 3.9033 -1.1207 0.9478
H 1.6752 -0.5953 1.8329
C -2.0867 2.4151 -1.5896
H -1.5397 -3.7783 0.1030
H -1.5957 2.2584 -2.5509
C 1.8369 -1.4444 1.1604
Cl 0.7057 -2.7169 -0.9959
H 3.2200 -2.0556 -0.3570
C 0.2828 3.6989 -0.2109
C 3.1144 0.0635 -0.6325
H -1.1235 2.1665 2.3036
C 2.2202 0.0487 -1.8742
H -0.2767 4.6352 -0.1763
Si -0.8802 2.2311 -0.1676
H 0.8872 3.7099 -1.1191
H 1.0334 0.9692 0.3747
H 2.1210 -2.2837 1.7999
H -3.4509 -2.2597 0.2164
H -2.3985 -0.0815 -0.3973
H -2.4963 3.4273 -1.5911
H -2.5371 1.4478 1.5312
C -1.8091 2.2573 1.4588
H -2.3488 3.1990 1.5732
H -1.6325 -1.4120 -1.2410
C 0.7691 0.5619 -1.7118
H 4.1473 0.1233 -0.9829
C 0.4667 -1.7944 0.5588
H -2.7612 -1.4195 1.5943
H 2.6983 0.6678 -2.6358
H -0.6509 -0.2652 1.3832
H -2.9243 1.7208 -1.5270
H 0.7360 1.5540 -2.1715
H 0.3511 -3.6477 1.6409
C 0.2062 0.6830 -0.2851
C -2.5088 -1.9434 0.6664
C -1.6523 -3.1604 0.9948
H 2.2124 -0.9643 -2.2716

Vibrational wavenumbers, cm⁻¹: 41, 61, 78, 115, 122, 144, 146, 164, 165, 173, 181, 190, 206, 216, 222, 232, 257, 265, 300, 306, 328, 336, 366, 411, 419, 482, 495, 497, 560, 570, 607, 631, 680, 695, 697, 729, 747, 761, 779, 786, 794, 833, 840, 857, 862, 874, 876, 890, 908, 926, 946, 973, 993, 1007, 1058, 1067, 1079, 1083, 1110, 1129, 1140, 1148, 1162, 1180, 1185, 1207, 1241, 1259, 1272, 1285, 1286, 1289, 1296, 1301, 1308, 1329, 1344, 1359, 1369, 1377, 1380, 1383, 1384, 1394, 1397, 1399, 1409, 1417, 1457, 1460, 1461, 1470, 1472, 1476, 1478, 1483, 1486, 1488, 1492, 1493, 1501, 1506, 1511, 2966, 3009, 3009, 3011, 3012, 3016, 3021, 3022, 3024, 3028, 3029, 3041, 3045, 3052, 3057, 3060, 3066, 3074, 3078, 3080, 3093, 3098, 3102, 3104, 3104, 3106, 3107, 3108, 3120
Zero-point energy: 11.260 eV
Entropy at 298.15 K (vibrations below 60 cm^-1 counted as 60): 591.8 J/(mol K)
Rotational constants (GHz): 0.497, 0.337, 0.252

**N#Cc1c[nH]cn1, C4H3N3**

10
C4H3N3
N 0.4657 -0.9583 -0.7992
C -0.2452 -0.6959 0.3522
H 0.4666 2.2097 -0.6148
C -0.7934 -1.7302 1.1642
H 1.3646 0.4048 -2.1540
H -0.8046 1.2206 1.3582
C -0.3355 0.6531 0.5768
N 0.3372 1.2262 -0.4645
N -1.2524 -2.5498 1.8406
C 0.7971 0.2197 -1.2594

Vibrational wavenumbers, cm⁻¹: 172, 176, 486, 550, 557, 575, 656, 697, 789, 852, 948, 976, 1099, 1130, 1246, 1296, 1353, 1458, 1533, 1578, 2295, 3272, 3293, 3675
Zero-point energy: 1.901 eV
Entropy at 298.15 K (vibrations below 60 cm^-1 counted as 60): 313.0 J/(mol K)
Rotational constants (GHz): 9.471, 2.011, 1.659